**Reaction enthalpies from bond strengths, computed (isolated molecules, 298.15 K, bond dissociation enthalpies in kcal/mol, ±0.5 kcal/mol)**

CSc1cccs1 + O -> CO + Sc1cccs1
Broken: C-S in CSc1cccs1 61.8, O-H in O 118.6
Formed: C-O in CO 91.8, S-H in Sc1cccs1 74.6
ΔH = 180.4 - 166.4 = 14.0 kcal/mol

CNc1ncncn1 + OO -> CN(O)c1ncncn1 + O
Broken: N-H in CNc1ncncn1 106.0, O-O in OO 50.1
Formed: N-O in CN(O)c1ncncn1 65.6, H-O in O 118.6
ΔH = 156.1 - 184.2 = -28.1 kcal/mol